# Calculated geometry (gas phase, Å, at the energy minimum)

## C=C[C@H](OC(=O)CC(N)=O)C(=C)C, C9H13NO3

26
C=C[C@H](OC(=O)CC(N)=O)C(=C)C C9H13NO3
H 2.916 0.723 -1.346
H 2.255 -2.555 2.750
H -3.517 1.284 -3.339
H 1.171 -0.722 -0.696
H 3.594 1.973 -0.163
C -3.219 1.316 -1.342
C -0.803 0.735 -0.614
N -2.813 1.367 -2.629
C 2.901 1.168 -0.360
H 2.027 1.196 1.554
C 2.054 0.739 0.572
C 1.078 -0.365 0.331
H -0.897 -2.107 1.474
H 0.261 -3.409 1.779
H -1.913 2.438 -0.107
H -1.838 1.242 -2.848
O -0.267 0.182 0.478
C 2.187 -1.683 2.115
O -0.276 0.731 -1.702
C 0.054 -2.538 1.163
C -2.124 1.381 -0.285
C 1.161 -1.532 1.278
O -4.386 1.285 -1.002
H 2.984 -0.957 2.178
H -2.526 0.971 0.635
H -0.063 -2.864 0.127

Rotational constants (GHz): 1.431, 0.409, 0.348

## C=C[C@H](OC(=O)CC)C(F)(F)F, C7H9F3O2

21
C=C[C@H](OC(=O)CC)C(F)(F)F C7H9F3O2
C -0.218 -0.887 -1.087
C -1.679 -1.118 -0.879
H 1.712 2.187 0.422
H -2.353 -0.447 -1.396
H -3.193 -2.225 0.074
C 1.319 1.955 2.545
C 0.916 1.850 1.087
H 0.051 2.475 0.859
H -1.455 -2.731 0.451
H 1.573 2.984 2.792
H 0.508 1.635 3.195
O 0.645 -0.531 1.387
H 0.370 -1.657 -0.590
C 0.165 -0.888 -2.556
C 0.572 0.443 0.688
F -0.126 -2.071 -3.102
F 1.470 -0.675 -2.717
H 2.180 1.325 2.757
C -2.134 -2.077 -0.077
O 0.164 0.403 -0.606
F -0.487 0.050 -3.245

Rotational constants (GHz): 1.479, 0.564, 0.471

## C=C[C@H](OC(=O)CC)C(F)F, C7H10F2O2

21
C=C[C@H](OC(=O)CC)C(F)F C7H10F2O2
F 1.317 0.816 -3.488
H -0.553 1.049 -2.832
H -1.272 1.620 1.618
C 0.470 1.072 -2.459
H 1.301 -1.635 -2.601
H 0.305 1.197 3.547
H -0.192 -0.486 3.581
C -0.336 -2.199 -1.414
F 0.738 2.321 -2.015
H -0.378 -3.204 -1.803
O -0.240 0.376 -0.350
H 1.727 0.237 -0.964
H -1.777 -0.046 1.658
C 0.584 -1.341 -1.846
H -1.059 -1.920 -0.661
C -0.938 0.616 1.880
C 0.176 0.254 0.937
H -1.355 0.782 3.983
C -0.521 0.521 3.335
O 1.281 -0.096 1.246
C 0.721 0.067 -1.352

Rotational constants (GHz): 1.761, 0.643, 0.530

## C=C[C@H](OC(=O)CC)[Si](C)(C)C, C9H18O2Si

30
C=C[C@H](OC(=O)CC)[Si](C)(C)C C9H18O2Si
Si -0.628 1.371 0.840
H 0.020 0.680 3.127
H -2.655 -0.934 1.520
C -0.997 -0.395 0.220
C 1.865 -1.697 -1.730
C 0.207 2.310 -0.537
C -2.254 2.169 1.296
C -1.097 -2.283 1.880
C 0.547 -1.011 -1.483
H -0.403 2.313 -1.440
H -2.100 3.206 1.598
H 1.170 1.864 -0.790
O 0.260 -1.001 -0.169
H -2.947 2.169 0.454
C 2.299 -1.622 -3.182
H -1.647 -2.828 2.632
H 0.750 2.232 2.703
H 3.235 -2.158 -3.324
H 0.388 3.344 -0.239
H 1.545 -2.058 -3.832
H 2.441 -0.589 -3.492
C -1.648 -1.241 1.258
H 2.603 -1.250 -1.063
C 0.494 1.242 2.322
H 1.421 0.732 2.058
H -0.095 -2.612 1.644
O -0.161 -0.537 -2.335
H -1.636 -0.332 -0.663
H -2.732 1.650 2.128
H 1.753 -2.732 -1.402

Rotational constants (GHz): 1.107, 0.528, 0.437